Calculated deprotonation enthalpies (isolated molecules, 298.15 K, ±0.03 eV)

CS(=O)(=O)c1cc(Cc2ccccc2)n[nH]1

ion formed: atom; deprotonation enthalpy (eV)
CS(=O)(=O)c1cc(Cc2ccccc2)n[n-]1: N; 14.412
[CH2-]S(=O)(=O)c1cc(Cc2ccccc2)n[nH]1: C; 15.415

CC(=O)Oc1cc(Cl)nc(Br)c1

[CH2-]C(=O)Oc1cc(Cl)nc(Br)c1: C; 15.022